Relaxed molecules: computed positions (Å); atoms in the order of the SMILES, hydrogens last

Positions:
C1 2.388 1.745 0.886
O2 1.656 1.601 -0.339
P3 0.833 0.291 -0.552
O4 1.416 -0.949 -0.056
O5 0.534 0.417 -2.082
O6 -0.563 0.604 0.174
C7 -1.302 -0.478 0.690
C8 -1.957 -1.276 -0.412
O9 -1.738 -1.156 -1.591
O10 -2.817 -2.168 0.089
H11 2.997 0.862 1.064
H12 3.016 2.620 0.763
H13 1.700 1.898 1.714
H14 -0.256 -0.106 -2.291
H15 -2.072 -0.075 1.343
H16 -0.666 -1.159 1.258
H17 -3.171 -2.673 -0.655

Bonds of each atom but hydrogen, with their lengths:
C1: O2 1.434, H11 1.087, H12 1.084, H13 1.087
O2: C1 1.434, P3 1.562
P3: O2 1.562, O4 1.457, O5 1.564, O6 1.604
O4: P3 1.457
O5: P3 1.564, H14 0.970
O6: P3 1.604, C7 1.408
C7: O6 1.408, C8 1.510, H15 1.087, H16 1.091
C8: C7 1.510, O9 1.205, O10 1.337
O9: C8 1.205
O10: C8 1.337, H17 0.966

Double bonds: P3=O4, C8=O9

SMILES: CO[P@](=O)(O)OCC(=O)O

---

Positions:
C1 -1.697 -2.497 -0.145
C2 -1.575 -2.225 1.155
O3 -0.912 -1.200 1.745
C4 -0.263 -0.266 0.881
C5 0.991 -0.871 0.317
C6 1.464 -0.710 -0.920
C7 0.822 0.058 -1.999
C8 1.638 0.760 -2.993
O9 1.007 -0.473 -3.322
C10 0.040 0.948 1.711
C11 -1.061 1.928 1.972
C12 0.058 2.285 1.032
H13 -1.227 -1.925 -0.928
H14 -2.286 -3.355 -0.427
H15 -2.040 -2.843 1.909
H16 -0.961 0.017 0.088
H17 1.561 -1.460 1.027
H18 2.401 -1.180 -1.196
H19 -0.178 0.437 -1.824
H20 2.717 0.713 -2.908
H21 1.235 1.632 -3.492
H22 0.759 0.785 2.503
H23 -1.092 2.412 2.935
H24 -2.027 1.707 1.543
H25 -0.162 2.314 -0.025
H26 0.788 3.009 1.360

Bonds of each atom but hydrogen, with their lengths:
C1: C2 1.334, H13 1.078, H14 1.078
C2: C1 1.334, O3 1.356, H15 1.080
O3: C2 1.356, C4 1.428
C4: O3 1.428, C5 1.502, C10 1.502, H16 1.094
C5: C4 1.502, C6 1.334, H17 1.084
C6: C5 1.334, C7 1.472, H18 1.084
C7: C6 1.472, C8 1.465, O9 1.438, H19 1.084
C8: C7 1.465, O9 1.424, H20 1.083, H21 1.082
O9: C7 1.438, C8 1.424
C10: C4 1.502, C11 1.497, C12 1.500, H22 1.082
C11: C10 1.497, C12 1.504, H23 1.078, H24 1.080
C12: C10 1.500, C11 1.504, H25 1.080, H26 1.079

Double bonds: C1=C2, C5=C6

SMILES: C=CO[C@H](/C=C\[C@H]1CO1)C1CC1

---

Positions:
N1 -0.893 -4.398 -1.375
C2 -0.137 -3.536 -1.225
C3 0.781 -2.420 -0.998
C4 0.264 -1.474 0.107
C5 -1.064 -0.891 -0.270
C6 -1.293 0.417 -0.376
C7 -0.264 1.472 -0.107
C8 -0.781 2.422 0.995
C9 0.138 3.537 1.224
N10 0.892 4.400 1.376
C11 1.064 0.890 0.272
C12 1.293 -0.419 0.379
H13 1.755 -2.824 -0.719
H14 0.902 -1.868 -1.929
H15 0.137 -2.085 1.007
H16 -1.861 -1.593 -0.479
H17 -2.280 0.761 -0.667
H18 -0.136 2.081 -1.008
H19 -0.904 1.871 1.927
H20 -1.753 2.828 0.714
H21 1.862 1.592 0.479
H22 2.279 -0.763 0.670

Bonds of each atom but hydrogen, with their lengths:
N1: C2 1.156
C2: N1 1.156, C3 1.463
C3: C2 1.463, C4 1.544, H13 1.091, H14 1.089
C4: C3 1.544, C5 1.499, C12 1.499, H15 1.095
C5: C4 1.499, C6 1.332, H16 1.082
C6: C5 1.332, C7 1.498, H17 1.085
C7: C6 1.498, C8 1.544, C11 1.499, H18 1.095
C8: C7 1.544, C9 1.463, H19 1.090, H20 1.090
C9: C8 1.463, N10 1.156
N10: C9 1.156
C11: C7 1.499, C12 1.333, H21 1.083
C12: C4 1.499, C11 1.333, H22 1.084

Double bonds: C5=C6, C11=C12
Triple bonds: N1#C2, C9#N10

SMILES: N#CC[C@@H]1C=C[C@@H](CC#N)C=C1

---

Positions:
C1 0.541 0.948 -2.248
C2 1.342 0.154 -1.229
N3 0.520 -0.294 -0.112
C4 -0.134 -1.580 -0.261
C5 0.397 0.532 0.953
O6 0.896 1.649 0.978
C7 -0.429 0.039 2.135
C8 -1.886 0.329 1.879
O9 -2.736 -0.523 1.792
H10 1.174 1.242 -3.084
H11 0.141 1.846 -1.783
H12 -0.287 0.359 -2.643
H13 1.780 -0.735 -1.685
H14 2.144 0.766 -0.825
H15 -0.565 -1.647 -1.259
H16 -0.943 -1.700 0.450
H17 0.578 -2.398 -0.138
H18 -0.302 -1.018 2.347
H19 -0.098 0.635 2.983
H20 -2.136 1.396 1.751

Bonds of each atom but hydrogen, with their lengths:
C1: C2 1.520, H10 1.089, H11 1.087, H12 1.090
C2: C1 1.520, N3 1.457, H13 1.091, H14 1.087
N3: C2 1.457, C4 1.450, C5 1.353
C4: N3 1.450, H15 1.089, H16 1.084, H17 1.091
C5: N3 1.353, O6 1.224, C7 1.524
O6: C5 1.224
C7: C5 1.524, C8 1.507, H18 1.086, H19 1.088
C8: C7 1.507, O9 1.207, H20 1.103
O9: C8 1.207

Double bonds: C5=O6, C8=O9

SMILES: CCN(C)C(=O)CC=O

---

Positions:
C1 0.603 -1.408 -5.831
C2 0.420 -0.980 -4.446
C3 0.275 -0.620 -3.303
C4 0.072 -0.201 -1.921
C5 -1.368 0.220 -1.599
C6 -1.449 0.168 -0.064
C7 -0.277 -0.730 0.393
O8 0.765 0.042 0.995
C9 0.558 0.520 2.250
C10 1.617 1.246 2.800
C11 1.514 1.761 4.081
C12 0.357 1.566 4.833
C13 -0.693 0.848 4.280
C14 -0.605 0.323 2.991
C15 0.309 -1.306 -0.887
H16 -0.300 -1.882 -6.212
H17 1.419 -2.125 -5.909
H18 0.835 -0.559 -6.469
H19 0.745 0.629 -1.694
H20 -2.046 -0.509 -2.044
H21 -1.619 1.197 -2.008
H22 -2.410 -0.215 0.277
H23 -1.320 1.156 0.374
H24 -0.582 -1.511 1.093
H25 2.509 1.385 2.208
H26 2.342 2.319 4.496
H27 0.277 1.968 5.831
H28 -1.599 0.689 4.850
H29 -1.443 -0.220 2.582
H30 -0.257 -2.192 -1.181
H31 1.353 -1.583 -0.764

Bonds of each atom but hydrogen, with their lengths:
C1: C2 1.461, H16 1.089, H17 1.089, H18 1.087
C2: C1 1.461, C3 1.207
C3: C2 1.207, C4 1.458
C4: C3 1.458, C5 1.534, C15 1.532, H19 1.092
C5: C4 1.534, C6 1.538, H20 1.090, H21 1.088
C6: C5 1.538, C7 1.546, H22 1.089, H23 1.088
C7: C6 1.546, O8 1.430, C15 1.521, H24 1.092
O8: C7 1.430, C9 1.359
C9: O8 1.359, C10 1.397, C14 1.393
C10: C9 1.397, C11 1.384, H25 1.080
C11: C10 1.384, C12 1.394, H26 1.081
C12: C11 1.394, C13 1.387, H27 1.079
C13: C12 1.387, C14 1.395, H28 1.082
C14: C9 1.393, C13 1.395, H29 1.079
C15: C4 1.532, C7 1.521, H30 1.092, H31 1.087

Triple bond: C2#C3
Aromatic bonds: C9:C10, C9:C14, C10:C11, C11:C12, C12:C13, C13:C14

SMILES: CC#C[C@H]1CC[C@H](Oc2ccccc2)C1

---

Positions:
C1 1.229 4.558 -2.960
C2 1.548 3.269 -2.869
C3 0.798 2.285 -2.030
N4 1.692 1.665 -1.073
C5 1.192 0.698 -0.215
C6 -0.016 0.114 -0.291
C7 -0.451 -0.988 0.570
C8 -1.815 -1.211 0.782
C9 -2.270 -2.232 1.603
C10 -1.368 -3.079 2.246
N11 -1.821 -4.155 3.021
C12 -0.004 -2.880 2.030
C13 0.443 -1.860 1.204
H14 1.790 5.234 -3.587
H15 0.388 4.965 -2.414
H16 2.396 2.877 -3.420
H17 0.397 1.491 -2.665
H18 -0.054 2.775 -1.544
H19 2.323 2.315 -0.633
H20 1.897 0.393 0.549
H21 -0.740 0.470 -1.015
H22 -2.535 -0.561 0.299
H23 -3.334 -2.380 1.741
H24 -2.734 -4.009 3.421
H25 -1.166 -4.449 3.726
H26 0.711 -3.548 2.494
H27 1.505 -1.759 1.029

Bonds of each atom but hydrogen, with their lengths:
C1: C2 1.331, H14 1.079, H15 1.082
C2: C1 1.331, C3 1.495, H16 1.085
C3: C2 1.495, N4 1.449, H17 1.093, H18 1.096
N4: C3 1.449, C5 1.386, H19 1.007
C5: N4 1.386, C6 1.344, H20 1.083
C6: C5 1.344, C7 1.465, H21 1.084
C7: C6 1.465, C8 1.398, C13 1.401
C8: C7 1.398, C9 1.387, H22 1.084
C9: C8 1.387, C10 1.394, H23 1.083
C10: C9 1.394, N11 1.401, C12 1.395
N11: C10 1.401, H24 1.007, H25 1.006
C12: C10 1.395, C13 1.387, H26 1.083
C13: C7 1.401, C12 1.387, H27 1.081

Double bonds: C1=C2, C5=C6
Aromatic bonds: C7:C8, C7:C13, C8:C9, C9:C10, C10:C12, C12:C13

SMILES: C=CCN/C=C/c1ccc(N)cc1

---

Positions:
C1 -1.642 1.145 2.709
C2 -1.493 0.809 1.430
C3 -1.648 1.781 0.313
C4 -2.570 1.328 -0.793
O5 -2.863 0.173 -0.992
S6 -0.070 2.161 -0.547
C7 0.383 0.551 -1.075
C8 1.652 0.137 -1.085
C9 2.063 -1.188 -1.650
O10 2.754 -1.982 -0.708
C11 1.915 -2.427 0.337
H12 -1.522 0.415 3.496
H13 -1.888 2.157 3.002
H14 -1.254 -0.209 1.150
H15 -1.974 2.758 0.675
H16 -2.916 2.132 -1.463
H17 -0.413 -0.076 -1.464
H18 2.438 0.760 -0.671
H19 1.180 -1.720 -2.026
H20 2.756 -1.048 -2.478
H21 1.529 -1.592 0.929
H22 1.067 -2.995 -0.059
H23 2.513 -3.072 0.973

Bonds of each atom but hydrogen, with their lengths:
C1: C2 1.331, H12 1.080, H13 1.082
C2: C1 1.331, C3 1.489, H14 1.083
C3: C2 1.489, C4 1.509, S6 1.837, H15 1.092
C4: C3 1.509, O5 1.208, H16 1.102
O5: C4 1.208
S6: C3 1.837, C7 1.754
C7: S6 1.754, C8 1.335, H17 1.085
C8: C7 1.335, C9 1.498, H18 1.085
C9: C8 1.498, O10 1.413, H19 1.097, H20 1.089
O10: C9 1.413, C11 1.412
C11: O10 1.412, H21 1.094, H22 1.095, H23 1.085

Double bonds: C1=C2, C4=O5, C7=C8

SMILES: C=C[C@H](C=O)S/C=C/COC

---

Positions:
C1 -1.322 0.210 2.042
C2 -1.282 1.246 1.210
C3 -1.430 1.148 -0.283
C4 -2.774 1.707 -0.701
Cl5 -2.891 1.874 -2.465
O6 -1.395 -0.197 -0.748
C7 -0.197 -0.773 -0.906
C8 1.000 -0.273 -0.573
S9 2.419 -1.191 -0.986
C10 3.032 -1.745 0.577
O11 2.015 -2.350 -1.729
O12 3.388 -0.284 -1.523
H13 -1.443 -0.799 1.676
H14 -1.230 0.353 3.108
H15 -1.158 2.253 1.592
H16 -0.639 1.715 -0.783
H17 -2.920 2.694 -0.268
H18 -3.568 1.042 -0.372
H19 -0.276 -1.746 -1.371
H20 1.174 0.680 -0.099
H21 2.304 -2.410 1.030
H22 3.959 -2.274 0.365
H23 3.230 -0.882 1.206

Bonds of each atom but hydrogen, with their lengths:
C1: C2 1.329, H13 1.080, H14 1.079
C2: C1 1.329, C3 1.504, H15 1.084
C3: C2 1.504, C4 1.514, O6 1.424, H16 1.094
C4: C3 1.514, Cl5 1.776, H17 1.088, H18 1.087
Cl5: C4 1.776
O6: C3 1.424, C7 1.339
C7: O6 1.339, C8 1.339, H19 1.081
C8: C7 1.339, S9 1.740, H20 1.078
S9: C8 1.740, C10 1.768, O11 1.435, O12 1.432
C10: S9 1.768, H21 1.085, H22 1.088, H23 1.086
O11: S9 1.435
O12: S9 1.432

Double bonds: C1=C2, C7=C8, S9=O11, S9=O12

SMILES: C=C[C@H](CCl)O/C=C/S(C)(=O)=O